Computed heats of reaction (isolated molecules, 298.15 K, from a machine-learned potential, ±0.03 eV):

| reaction | type | heat of reaction (eV) | ΔG (eV) |
| --- | --- | --- | --- |
| O=CCCC(=O)C1CCC1 + methylamine (CN) -> CN=CCCC(=O)C1CCC1 + water (O) | imine formation with methylamine | -0.158 | -0.117 |
| O=CCCC(=O)C1CCC1 + hydrogen ([H][H]) -> CCCCC(=O)CCC=O | opening of the four-membered ring with hydrogen | -1.443 | -1.139 |
| O=CCCC(=O)C1CCC1 + hydrogen ([H][H]) -> O=CCCC(O)C1CCC1 | hydrogenation of the C=O bond | -0.550 | -0.181 |
| O=CCCC(=O)C1CCC1 + hydrogen peroxide (OO) -> O=C(O)CCC(=O)C1CCC1 + water (O) | oxidation of the C(=O)-H group with hydrogen peroxide | -3.839 | -3.767 |
| O=CCCC(=O)C1CCC1 + water (O) -> O=CCCC(O)(O)C1CCC1 | hydration of the carbonyl group | -0.195 | 0.352 |
| O=CCCC(=O)C1CCC1 + hydrogen cyanide (C#N) -> N#CC(O)(CCC=O)C1CCC1 | addition of hydrogen cyanide to the carbonyl group | -0.510 | 0.019 |
| O=CCCC(=O)C1CCC1 + hydroxylamine (NO) -> O=C(CCC=NO)C1CCC1 + water (O) | oxime formation | -0.494 | -0.423 |
| O=CCCC(=O)C1CCC1 + methane (C) -> CCCC=O + formylcyclobutane (O=CC1CCC1) | exchange of groups with methane | 0.526 | 0.413 |
| CCCOC(=O)c1cccc(C(C)C)c1 + chlorine (ClCl) -> CCCOC(=O)c1cccc(C(C)(C)Cl)c1 + hydrogen chloride (Cl) | chlorination of a saturated carbon | -1.348 | -1.289 |
| CCCOC(=O)c1cccc(C(C)C)c1 + nitric acid (O[N+](=O)[O-]) -> CCCOC(=O)c1cccc(C(C)C)c1[N+](=O)[O-] + water (O) | nitration of the aromatic ring with nitric acid | -1.055 | -0.973 |
| CCCOC(=O)c1cccc(C(C)C)c1 + nitric acid (O[N+](=O)[O-]) -> CCCOC(=O)c1cc(C(C)C)ccc1[N+](=O)[O-] + water (O) | nitration of the aromatic ring with nitric acid | -1.087 | -1.016 |
| CCCOC(=O)c1cccc(C(C)C)c1 + chlorine (ClCl) -> CCCOC(=O)c1cc(Cl)cc(C(C)C)c1 + hydrogen chloride (Cl) | chlorination of the aromatic ring | -1.269 | -1.245 |
| CCCOC(=O)c1cccc(C(C)C)c1 + chlorine (ClCl) -> CCCOC(=O)c1ccc(Cl)c(C(C)C)c1 + hydrogen chloride (Cl) | chlorination of the aromatic ring | -1.272 | -1.235 |
| CCCOC(=O)c1cccc(C(C)C)c1 + chlorine (ClCl) -> CC(C)c1cccc(C(=O)OCCCCl)c1 + hydrogen chloride (Cl) | chlorination of a saturated carbon | -1.241 | -1.191 |
| CCCOC(=O)c1cccc(C(C)C)c1 + water (O) -> CC(C)c1cccc(C(=O)O)c1 + 1-propanol (CCCO) | hydrolysis of the C(=O)-O bond | 0.217 | 0.139 |
| CCCOC(=O)c1cccc(C(C)C)c1 + methane (C) -> propane (CCC) + COC(=O)c1cccc(C(C)C)c1 | exchange of groups with methane | 0.246 | 0.163 |
| NCC1CCN(O)C(=O)C1 + methane (C) -> CC1CCN(O)C(=O)C1 + methylamine (CN) | exchange of groups with methane | 0.201 | 0.121 |
| NCC1CCN(O)C(=O)C1 + chlorine (ClCl) -> NCC1CCN(O)C(=O)C1Cl + hydrogen chloride (Cl) | chlorination of a saturated carbon | -1.171 | -1.134 |
| NCC1CCN(O)C(=O)C1 + chlorine (ClCl) -> NCC1(Cl)CCN(O)C(=O)C1 + hydrogen chloride (Cl) | chlorination of a saturated carbon | -1.435 | -1.380 |
| CC(=O)C1CCC(C(C)C)CC1 + water (O) -> CC(C)C1CCC(C(C)(O)O)CC1 | hydration of the carbonyl group | -0.210 | 0.335 |
| CC(=O)C1CCC(C(C)C)CC1 + hydrogen cyanide (C#N) -> CC(C)C1CCC(C(C)(O)C#N)CC1 | addition of hydrogen cyanide to the carbonyl group | -0.320 | 0.220 |
| CC(=O)C1CCC(C(C)C)CC1 + methanol (CO) -> COC(C)(O)C1CCC(C(C)C)CC1 | addition of methanol to the carbonyl group | -0.353 | 0.257 |
| CC(=O)C1CCC(C(C)C)CC1 + methylamine (CN) -> CN=C(C)C1CCC(C(C)C)CC1 + water (O) | imine formation with methylamine | -0.014 | 0.055 |
| CC(=O)C1CCC(C(C)C)CC1 + chlorine (ClCl) -> CC(=O)C1CCC(C(C)CCl)CC1 + hydrogen chloride (Cl) | chlorination of a saturated carbon | -1.239 | -1.210 |
| CC(=O)C1CCC(C(C)C)CC1 + hydrogen ([H][H]) -> CC(C)C1CCC(C(C)O)CC1 | hydrogenation of the C=O bond | -0.580 | -0.172 |
| CC(=O)C1CCC(C(C)C)CC1 + chlorine (ClCl) -> CC(=O)C1CCC(C(C)C)CC1Cl + hydrogen chloride (Cl) | chlorination of a saturated carbon | -1.418 | -1.376 |
| CC(=O)C1CCC(C(C)C)CC1 + hydroxylamine (NO) -> CC(=NO)C1CCC(C(C)C)CC1 + water (O) | oxime formation | -0.479 | -0.394 |
| CC(C)(C)C(=CC1CO1)C1CC1 + hydrogen chloride (Cl) -> CC(C)(C)C(C1CC1)C(Cl)C1CO1 | addition of hydrogen chloride to the C=C bond | -0.575 | -0.093 |
| CC(C)(C)C(=CC1CO1)C1CC1 + water (O) -> CC(C)(C)C(C1CC1)C(O)C1CO1 | addition of water to the C=C bond | -0.408 | 0.115 |
| CC(C)(C)C(=CC1CO1)C1CC1 + 1,3-butadiene (C=CC=C) -> CC(C)(C)C1(C2CC2)CC=CCC1C1CO1 | Diels-Alder reaction with 1,3-butadiene | -1.330 | -0.593 |
| CC(C)(C)C(=CC1CO1)C1CC1 + hydrogen ([H][H]) -> CCCC(=CC1CO1)C(C)(C)C | opening of the three-membered ring with hydrogen | -1.638 | -1.308 |
| CC(C)(C)C(=CC1CO1)C1CC1 + chlorine (ClCl) -> CC(C)(C)C(=CC1(Cl)CO1)C1CC1 + hydrogen chloride (Cl) | chlorination of a saturated carbon | -1.343 | -1.301 |
| CC(C)(C)C(=CC1CO1)C1CC1 + bromine (BrBr) -> CC(C)(C)C(Br)(C1CC1)C(Br)C1CO1 | addition of bromine to the C=C bond | -0.961 | -0.406 |
| CC(C)(C)C(=CC1CO1)C1CC1 + hydrogen ([H][H]) -> CC(C)(C)C(CC1CO1)C1CC1 | hydrogenation of the C=C bond | -1.239 | -0.860 |
| CC(C)(C)C(=CC1CO1)C1CC1 + hydrogen chloride (Cl) -> CC(C)(C)C(Cl)(CC1CO1)C1CC1 | addition of hydrogen chloride to the C=C bond | -0.646 | -0.128 |